# Conformers (computed, gas phase, atoms numbered as in the SMILES, hydrogens last, ±0.1 kcal/mol)

## OB(O)NCOc1cc(Cl)c(S)c(F)c1S

{"conformer": "1", "shape": "H17-O1-B2-O3 0°; O1-B2-O3-H18 4°; O1-B2-N4-C5 -179°; B2-N4-C5-O6 118°; N4-C5-O6-C7 -70°", "delta_e_kcal_per_mol": 0.00}
{"conformer": "2", "shape": "H17-O1-B2-O3 0°; O1-B2-O3-H18 0°; O1-B2-N4-C5 -174°; B2-N4-C5-O6 90°; N4-C5-O6-C7 -179°", "delta_e_kcal_per_mol": 0.43}
{"conformer": "3", "shape": "H17-O1-B2-O3 -2°; O1-B2-O3-H18 -1°; O1-B2-N4-C5 -8°; B2-N4-C5-O6 -87°; N4-C5-O6-C7 -68°", "delta_e_kcal_per_mol": 1.13}
{"conformer": "4", "shape": "H17-O1-B2-O3 0°; O1-B2-O3-H18 -1°; O1-B2-N4-C5 173°; B2-N4-C5-O6 -90°; N4-C5-O6-C7 179°", "delta_e_kcal_per_mol": 1.24}

## O[C@H](Cl)c1ccc(C(F)(F)F)cc1

{"conformer": "1", "shape": "H14-O1-C2-Cl3 -57°; O1-C2-C4-C5 -155°; C6-C7-C8-F9 -89°", "delta_e_kcal_per_mol": 0.00}
{"conformer": "2", "shape": "H14-O1-C2-Cl3 73°; O1-C2-C4-C5 -112°; C6-C7-C8-F9 -32°", "delta_e_kcal_per_mol": 1.11}

## CN(CC=O)c1[nH]ccc1P(C)C

{"conformer": "1", "shape": "C1-N2-C3-C4 -65°; N2-C3-C4-O5 -9°; C1-N2-C6-N7 73°; C9-C10-P11-C12 111°; hydrogen bond N7-H···O5 2.09 Å", "delta_e_kcal_per_mol": 0.00}
{"conformer": "2", "shape": "C1-N2-C3-C4 159°; N2-C3-C4-O5 -5°; C1-N2-C6-N7 -121°; C9-C10-P11-C12 -41°", "delta_e_kcal_per_mol": 0.27}
{"conformer": "3", "shape": "C1-N2-C3-C4 -147°; N2-C3-C4-O5 -1°; C1-N2-C6-N7 145°; C9-C10-P11-C12 1°; hydrogen bond N7-H···O5 2.11 Å", "delta_e_kcal_per_mol": 1.70}
{"conformer": "4", "shape": "C1-N2-C3-C4 74°; N2-C3-C4-O5 -139°; C1-N2-C6-N7 28°; C9-C10-P11-C12 -101°", "delta_e_kcal_per_mol": 2.55}

## O=C(Nc1cccnc1)N[C@H]1CCS1

{"conformer": "1", "shape": "O1-C2-N3-C4 0°; C2-N3-C4-C5 -12°; O1-C2-N10-C11 161°; C2-N10-C11-C12 -48°", "delta_e_kcal_per_mol": 0.00}
{"conformer": "2", "shape": "O1-C2-N3-C4 0°; C2-N3-C4-C5 8°; O1-C2-N10-C11 -12°; C2-N10-C11-C12 158°", "delta_e_kcal_per_mol": 0.04}
{"conformer": "3", "shape": "O1-C2-N3-C4 -1°; C2-N3-C4-C5 15°; O1-C2-N10-C11 174°; C2-N10-C11-C12 -179°", "delta_e_kcal_per_mol": 0.88}
{"conformer": "4", "shape": "O1-C2-N3-C4 0°; C2-N3-C4-C5 168°; O1-C2-N10-C11 162°; C2-N10-C11-C12 -48°", "delta_e_kcal_per_mol": 1.33}
{"conformer": "5", "shape": "O1-C2-N3-C4 -4°; C2-N3-C4-C5 13°; O1-C2-N10-C11 -9°; C2-N10-C11-C12 84°", "delta_e_kcal_per_mol": 1.79}